Electron affinities of radicals (computed, isolated molecules, 298.15 K, machine-learned potential, ±0.02 eV)

radical: anion | electron affinity (eV)
C=C(C)CNC(=O)[C](N)P(C)C: C=C(C)CNC(=O)[C-](N)P(C)C | 1.613
C=C(C)CNC(=O)C([NH])P(C)C: C=C(C)CNC(=O)C([NH-])P(C)C | 1.785
[CH2]C(=O)Nc1cc(C#N)c(C=O)o1: [CH2-]C(=O)Nc1cc(C#N)c(C=O)o1 | 2.861
C=C(C)C[N]C(=O)C(N)P(C)C: C=C(C)C[N-]C(=O)C(N)P(C)C | 3.112
CC(C)(C)c1ncncc1S(=O)(=O)[N]c1ccccc1: CC(C)(C)c1ncncc1S(=O)(=O)[N-]c1ccccc1 | 3.567
CC(=O)[N]c1cc(C#N)c(C=O)o1: CC(=O)[N-]c1cc(C#N)c(C=O)o1 | 3.584